Tautomers (computed, isolated molecules, 298.15 K, from a machine-learned potential, ±0.016 eV)

tautomer A: tautomer B; ΔH (A to B) (eV); ΔG (A to B) (eV); B at equilibrium (%)
- CC(C)(C)CC(=O)CN: CC(C)(C)CC(O)=CN; 0.270; 0.299; <1
- CC(C)(C)CC(=O)CN: CC(C)(C)C=C(O)CN; 0.416; 0.447; <1
- CC(C)(C)CC(=O)CN: CC(C)(C)CC(O)C=N; 0.349; 0.386; <1
- CC(C)(C)CC(=O)O: CC(C)(C)C=C(O)O; 1.176; 1.152; <1
- CC(C)(C)CC=O: CC(C)(C)C=CO; 0.371; 0.368; <1
- CC(C)=O: C=C(C)O; 0.492; 0.525; <1
- CC(C)CC(=O)CCO: CC(C)C=C(O)CCO; 0.516; 0.518; <1
- CC(C)CC(=O)CCO: CC(C)CC(O)=CCO; 0.437; 0.443; <1
- CC(C)CC(=O)CF: CC(C)CC(O)=CF; 0.386; 0.405; <1
- CC(C)CC(=O)CF: CC(C)C=C(O)CF; 0.418; 0.425; <1
- CC(N)=O: CC(=N)O; 0.465; 0.525; <1
- CC(N)=O: C=C(N)O; 1.021; 1.079; <1
- CCC(=O)CC(=O)O: CCC(=O)C=C(O)O; 0.212; 0.256; <1
- CCC(=O)CC(=O)O: CC=C(O)CC(=O)O; 0.354; 0.367; <1
- CCC(=O)CC(=O)O: CCC(O)=CC(=O)O; -0.105; -0.062; 92